# Deprotonation enthalpy by substituent, calculated (isolated molecules, 298.15 K, machine-learned potential, ±0.5 kcal/mol)

{"substituent": "nitro", "molecule": "NCCC[N+](=O)[O-]", "product": "NCC[CH-][N+](=O)[O-]", "deprotonation_enthalpy_kcal_per_mol": 352.6}
{"substituent": "formyl", "molecule": "NCCCC=O", "product": "NCC[CH-]C=O", "deprotonation_enthalpy_kcal_per_mol": 359.6}
{"substituent": "acetyl", "molecule": "CC(=O)CCCN", "product": "CC(=O)[CH-]CCN", "deprotonation_enthalpy_kcal_per_mol": 364.9}
{"substituent": "methylsulfonyl", "molecule": "CS(=O)(=O)CCCN", "product": "CS(=O)(=O)[CH-]CCN", "deprotonation_enthalpy_kcal_per_mol": 366.4}
{"substituent": "carboxy", "molecule": "NCCCC(=O)O", "product": "NCC[CH-]C(=O)O", "deprotonation_enthalpy_kcal_per_mol": 366.5}
{"substituent": "methoxycarbonyl", "molecule": "COC(=O)CCCN", "product": "COC(=O)[CH-]CCN", "deprotonation_enthalpy_kcal_per_mol": 368.8}
{"substituent": "carbamoyl", "molecule": "NCCCC(N)=O", "product": "NCC[CH-]C(N)=O", "deprotonation_enthalpy_kcal_per_mol": 370.8}
{"substituent": "cyano", "molecule": "N#CCCCN", "product": "N#C[CH-]CCN", "deprotonation_enthalpy_kcal_per_mol": 371.6}